Conformers, calculated (gas phase, atoms numbered as in the SMILES, hydrogens last, ±0.1 kcal/mol)

CC#C/C=C\C=N\C=O

conformer: shape, energy above the lowest (kcal/mol)
1: C4-C5-C6-N7 180°; C6-N7-C8-O9 180°, 0.00
2: C4-C5-C6-N7 -1°; C6-N7-C8-O9 -48°, 3.18
3: C4-C5-C6-N7 4°; C6-N7-C8-O9 48°, 3.20
4: C4-C5-C6-N7 -5°; C6-N7-C8-O9 -48°, 3.22

CC(=O)CCSC(C)=O

1: C1-C2-C4-C5 -167°; C2-C4-C5-S6 69°; C4-C5-S6-C7 81°; C5-S6-C7-C8 178°, 0.00
2: C1-C2-C4-C5 171°; C2-C4-C5-S6 177°; C4-C5-S6-C7 76°; C5-S6-C7-C8 178°, 0.31
3: C1-C2-C4-C5 170°; C2-C4-C5-S6 175°; C4-C5-S6-C7 75°; C5-S6-C7-C8 -178°, 0.33
4: C1-C2-C4-C5 -91°; C2-C4-C5-S6 173°; C4-C5-S6-C7 -77°; C5-S6-C7-C8 177°, 1.31